Computed enthalpies of isomers (gas phase, 298.15 K):

C5H10N2O4 (±0.2 kcal/mol):

isomer	ΔH relative to the lowest isomer listed (kcal/mol)
COC(=O)[C@]1(O)OCN[C@@H]1N	0.0
COC(=O)[C@]1(O)OCN[C@H]1N	0.1

C10H18O (±0.5 kcal/mol):

isomer	ΔH relative to the lowest isomer listed (kcal/mol)
CC(=O)[C@H]1CC[C@@H](C(C)C)C1	0.0
O[C@@H]1CC[C@@H](C2CCC2)CC1	17.2

C8H12O (±0.19 kcal/mol):

isomer	ΔH relative to the lowest isomer listed (kcal/mol)
C=C[C@H]1CO[C@H](C=C)C1	0.0
C=C[C@H]1CO[C@@H](C=C)C1	0.1

C10H8F3NO3 (±0.3 kcal/mol):

isomer	ΔH relative to the lowest isomer listed (kcal/mol)
CC(=O)c1cc(/C=N\O)ccc1OC(F)(F)F	2.2
CC(=O)c1cc(/C=N/O)ccc1OC(F)(F)F	0.0

C2H3BrO (±0.2 kcal/mol):

isomer	ΔH relative to the lowest isomer listed (kcal/mol)
O=CCBr	14.2
Br[C@H]1CO1	37.0
O/C=C\Br	19.4
CC(=O)Br	0.0

C15H24N2O3S (±0.9 kcal/mol):

isomer	ΔH relative to the lowest isomer listed (kcal/mol)
COC[C@]1(C(=O)c2[nH]ccc2SC)CC[C@@H](C)CN1CO	23.9
CC(C)(C)[C@H]1C[C@@H](OC(=O)c2sncc2CCO)CCN1	0.0
CC(C)(C)[C@@H]1C[C@H]([C@H](O)[C@@H]2CCS[C@@]2(C#N)C[N+](=O)[O-])C1	83.7
COCSc1cn[nH]c1C(=O)[C@H]1C[C@@H](C(C)(C)C)CCO1	33.8

C5H7NO3S (±0.2 kcal/mol):

isomer	ΔH relative to the lowest isomer listed (kcal/mol)
O=C1[C@@H](S)CC[C@H]1[N+](=O)[O-]	0.9
O=C1[C@H](S)CC[C@H]1[N+](=O)[O-]	0.0

C13H20N4O (±0.3 kcal/mol):

isomer	ΔH relative to the lowest isomer listed (kcal/mol)
O=C(N[C@@]12CCCC[C@@H]1CCCC2)c1ncn[nH]1	7.3
O=C(N[C@@]12CCCC[C@H]1CCCC2)c1ncn[nH]1	0.0